Computed reaction enthalpies from bond strengths (isolated molecules, 298.15 K, bond dissociation enthalpies in kcal/mol, ±0.6 kcal/mol)

NCc1ccnc(C(F)(F)F)c1 + methane (C) -> CC(F)(F)F + NCc1ccncc1: ΔH -0.7 kcal/mol
  broken: C-C in NCc1ccnc(C(F)(F)F)c1 104.7, C-H in methane (C) 104.7
  formed: C-C in CC(F)(F)F 102.9, C-H in NCc1ccncc1 107.2